Effects of one substituent, computed (isolated molecules, 298.15 K, from a machine-learned potential, ±0.5 kcal/mol):

**Bond dissociation enthalpy**

substituent: molecule | product | bond dissociation enthalpy (kcal/mol)
mercapto: O=C(O)CNS(=O)(=O)CS | O=C(O)C[N]S(=O)(=O)CS + [H] | 106.1
methoxy: COCS(=O)(=O)NCC(=O)O | COCS(=O)(=O)[N]CC(=O)O + [H] | 105.1
carbamoyl: NC(=O)CS(=O)(=O)NCC(=O)O | NC(=O)CS(=O)(=O)[N]CC(=O)O + [H] | 105.3
amino: NCS(=O)(=O)NCC(=O)O | NCS(=O)(=O)[N]CC(=O)O + [H] | 103.3
fluoro: O=C(O)CNS(=O)(=O)CF | O=C(O)C[N]S(=O)(=O)CF + [H] | 107.3
bromo: O=C(O)CNS(=O)(=O)CBr | O=C(O)C[N]S(=O)(=O)CBr + [H] | 105.2
acetoxy: CC(=O)OCS(=O)(=O)NCC(=O)O | CC(=O)OCS(=O)(=O)[N]CC(=O)O + [H] | 105.0
acetamido: CC(=O)NCS(=O)(=O)NCC(=O)O | CC(=O)NCS(=O)(=O)[N]CC(=O)O + [H] | 106.8

**Deprotonation enthalpy**

substituent: molecule | product | deprotonation enthalpy (kcal/mol)
cyano: CC(C#N)CC#N | CC(C#N)[CH-]C#N | 360.3
methylsulfonyl: CC(C#N)CS(C)(=O)=O | CC(C#N)[CH-]S(C)(=O)=O | 354.6
methoxycarbonyl: COC(=O)CC(C)C#N | COC(=O)[CH-]C(C)C#N | 358.4
carbamoyl: CC(C#N)CC(N)=O | CC(C#N)[CH-]C(N)=O | 361.2
nitro: CC(C#N)C[N+](=O)[O-] | CC(C#N)[CH-][N+](=O)[O-] | 342.4
formyl: CC(C#N)CC=O | CC(C#N)[CH-]C=O | 350.0
carboxy: CC(C#N)CC(=O)O | CC(C#N)[CH-]C(=O)O | 355.2
acetyl: CC(=O)CC(C)C#N | CC(=O)[CH-]C(C)C#N | 352.9